Geometry, calculated (isolated molecules, Å, at the energy minimum):

O=C(O)C[C@@H](c1ccccc1)C1CCC1, C13H16O2:

31
O=C(O)C[C@@H](c1ccccc1)C1CCC1 C13H16O2
O -0.65 1.14 2.99
C -1.47 0.45 2.45
O -2.35 -0.30 3.15
C -1.67 0.32 0.96
C -0.36 0.51 0.19
C 0.62 -0.60 0.49
C 0.35 -1.92 0.12
C 1.25 -2.94 0.39
C 2.45 -2.65 1.05
C 2.73 -1.35 1.42
C 1.82 -0.33 1.14
C -0.64 0.64 -1.29
C -1.40 1.89 -1.79
C -0.45 1.92 -3.02
C 0.53 1.04 -2.22
H -2.16 -0.14 4.08
H -2.13 -0.64 0.75
H -2.38 1.09 0.68
H 0.09 1.44 0.53
H -0.58 -2.16 -0.39
H 1.02 -3.96 0.10
H 3.15 -3.45 1.26
H 3.65 -1.12 1.93
H 2.03 0.68 1.45
H -1.12 -0.26 -1.68
H -2.47 1.81 -1.97
H -1.21 2.74 -1.13
H -0.10 2.89 -3.36
H -0.88 1.37 -3.86
H 1.26 1.65 -1.67
H 1.06 0.25 -2.74

Rotational constants (GHz): 0.641, 0.517, 0.341

C=CC/C(=N\O)C(C)(C)C, C8H15NO:

25
C=CC/C(=N\O)C(C)(C)C C8H15NO
C 0.97 1.18 2.86
C -0.17 1.01 2.19
C -0.34 1.35 0.73
C -0.79 0.15 -0.07
N -1.99 -0.29 -0.03
O -2.80 0.48 0.83
C 0.19 -0.57 -0.98
C -0.43 -1.83 -1.57
C 0.60 0.37 -2.12
C 1.43 -0.96 -0.17
H 1.04 0.93 3.91
H 1.85 1.58 2.38
H -1.04 0.61 2.68
H -1.10 2.12 0.63
H 0.60 1.74 0.33
H -3.65 0.04 0.73
H -0.73 -2.53 -0.80
H -1.31 -1.60 -2.17
H 0.31 -2.32 -2.22
H 1.06 1.28 -1.74
H 1.31 -0.13 -2.76
H -0.27 0.64 -2.71
H 1.17 -1.63 0.65
H 2.14 -1.48 -0.82
H 1.94 -0.09 0.25

Rotational constants (GHz): 1.583, 1.075, 0.782

CC(C)C[P@@](C)N1CC[C@@]2(O)CCOC[C@@H]2C[C@H]1S, C14H28NO2PS:

47
CC(C)C[P@@](C)N1CC[C@@]2(O)CCOC[C@@H]2C[C@H]1S C14H28NO2PS
C 2.54 1.99 -2.86
C 1.94 0.62 -2.59
C 2.81 -0.48 -3.18
C 0.51 0.52 -3.14
P -0.73 1.53 -2.22
C -2.23 0.92 -3.09
N -0.83 0.76 -0.71
C -1.03 -0.68 -0.55
C -0.09 -1.36 0.44
C -0.60 -1.37 1.88
O -1.91 -1.95 1.82
C 0.32 -2.23 2.76
C 0.10 -1.90 4.24
O -1.22 -1.41 4.45
C -1.35 -0.11 3.89
C -0.68 0.02 2.51
C -1.42 1.08 1.70
C -0.71 1.61 0.45
S 1.04 2.05 0.92
H 3.53 2.07 -2.41
H 1.92 2.79 -2.47
H 2.65 2.15 -3.94
H 1.89 0.47 -1.51
H 2.87 -0.38 -4.27
H 2.41 -1.47 -2.96
H 3.83 -0.42 -2.79
H 0.19 -0.52 -3.17
H 0.49 0.88 -4.18
H -2.29 -0.17 -3.10
H -2.20 1.27 -4.12
H -3.11 1.33 -2.61
H -2.06 -0.90 -0.27
H -0.87 -1.12 -1.53
H 0.01 -2.41 0.14
H 0.89 -0.90 0.40
H -2.16 -2.12 2.74
H 1.36 -2.05 2.49
H 0.09 -3.27 2.55
H 0.20 -2.78 4.87
H 0.82 -1.15 4.58
H -0.94 0.64 4.58
H -2.43 0.07 3.80
H 0.35 0.35 2.66
H -1.59 1.94 2.35
H -2.40 0.69 1.41
H -1.15 2.57 0.20
H 1.24 2.82 -0.16

Rotational constants (GHz): 0.545, 0.186, 0.182

CC(C)C[P@@](C)N1CC[C@@]2(O)CCOC[C@H]2C[C@H]1S, C14H28NO2PS:

47
CC(C)C[P@@](C)N1CC[C@@]2(O)CCOC[C@H]2C[C@H]1S C14H28NO2PS
C -2.26 4.36 -1.43
C -2.46 3.00 -2.09
C -1.71 2.92 -3.41
C -2.09 1.85 -1.15
P -0.33 1.91 -0.53
C -0.64 2.54 1.16
N 0.04 0.28 -0.20
C -0.86 -0.60 0.53
C -0.31 -0.96 1.91
C 0.92 -1.86 1.95
O 1.42 -1.69 3.27
C 0.53 -3.33 1.74
C 1.77 -4.17 1.42
O 2.93 -3.56 1.97
C 3.26 -2.37 1.26
C 2.03 -1.49 0.95
C 1.59 -1.62 -0.52
C 0.96 -0.35 -1.10
S 0.24 -0.88 -2.73
H -2.80 4.44 -0.49
H -1.20 4.54 -1.23
H -2.60 5.17 -2.09
H -3.53 2.90 -2.31
H -0.63 3.01 -3.24
H -1.90 1.97 -3.91
H -2.01 3.72 -4.08
H -2.78 1.82 -0.30
H -2.19 0.90 -1.69
H -1.39 1.95 1.70
H 0.29 2.53 1.73
H -1.00 3.57 1.09
H -1.08 -1.49 -0.07
H -1.82 -0.10 0.67
H -0.04 -0.03 2.42
H -1.09 -1.44 2.50
H 2.09 -2.37 3.40
H 0.07 -3.67 2.67
H -0.21 -3.44 0.95
H 1.91 -4.29 0.34
H 1.71 -5.17 1.86
H 3.95 -1.84 1.91
H 3.78 -2.64 0.34
H 2.31 -0.45 1.13
H 0.90 -2.46 -0.64
H 2.46 -1.85 -1.15
H 1.74 0.37 -1.34
H 0.03 0.37 -3.19

Rotational constants (GHz): 0.666, 0.172, 0.152